Computed conformers (gas phase, atoms numbered as in the SMILES, hydrogens last, from a machine-learned potential, ±0.1 kcal/mol):

**O=C(CC(=O)C1CCC1)c1ccccc1**

| conformer | shape | ΔE (kcal/mol) |
| --- | --- | --- |
| 1 | O1-C2-C3-C4 -102°; C2-C3-C4-O5 -127°; C3-C4-C6-C7 -90°; O1-C2-C10-C11 172° | 0.00 |
| 2 | O1-C2-C3-C4 -103°; C2-C3-C4-O5 -128°; C3-C4-C6-C7 -91°; O1-C2-C10-C11 -4° | 0.00 |
| 3 | O1-C2-C3-C4 -95°; C2-C3-C4-O5 -107°; C3-C4-C6-C7 76°; O1-C2-C10-C11 -11° | 0.38 |

**CN(C)/C=C/c1ncno1**

| conformer | shape | ΔE (kcal/mol) |
| --- | --- | --- |
| 1 | C1-N2-C4-C5 -7°; C4-C5-C6-N7 1° | 0.00 |
| 2 | C1-N2-C4-C5 159°; C4-C5-C6-N7 179° | 0.38 |

**C=CCC(=O)/C=C/[C@H]1CO1**

| conformer | shape | ΔE (kcal/mol) |
| --- | --- | --- |
| 1 | C1-C2-C3-C4 -115°; C2-C3-C4-O5 -107°; C3-C4-C6-C7 180°; C6-C7-C8-C9 -66° | 0.00 |
| 2 | C1-C2-C3-C4 -130°; C2-C3-C4-O5 -5°; C3-C4-C6-C7 179°; C6-C7-C8-C9 -68° | 0.07 |
| 3 | C1-C2-C3-C4 -130°; C2-C3-C4-O5 -4°; C3-C4-C6-C7 3°; C6-C7-C8-C9 -67° | 0.68 |
| 4 | C1-C2-C3-C4 -125°; C2-C3-C4-O5 -59°; C3-C4-C6-C7 179°; C6-C7-C8-C9 -68° | 0.81 |
| 5 | C1-C2-C3-C4 -10°; C2-C3-C4-O5 99°; C3-C4-C6-C7 4°; C6-C7-C8-C9 -68° | 1.32 |

**C=CCC(=O)/C=C\[C@H]1CO1**

| conformer | shape | ΔE (kcal/mol) |
| --- | --- | --- |
| 1 | C1-C2-C3-C4 -115°; C2-C3-C4-O5 -104°; C3-C4-C6-C7 165°; C6-C7-C8-C9 139° | 0.00 |
| 2 | C1-C2-C3-C4 116°; C2-C3-C4-O5 113°; C3-C4-C6-C7 168°; C6-C7-C8-C9 137° | 0.15 |
| 3 | C1-C2-C3-C4 16°; C2-C3-C4-O5 -105°; C3-C4-C6-C7 166°; C6-C7-C8-C9 139° | 0.81 |
| 4 | C1-C2-C3-C4 -12°; C2-C3-C4-O5 111°; C3-C4-C6-C7 169°; C6-C7-C8-C9 139° | 0.89 |

**CC(C)(C)C[C@H](CO)CC(=O)O**

| conformer | shape | ΔE (kcal/mol) |
| --- | --- | --- |
| 1 | C1-C2-C5-C6 -56°; C2-C5-C6-C7 -142°; C5-C6-C7-O8 64°; C6-C7-O8-H27 68°; C5-C6-C9-C10 -163° | 0.00 |
| 2 | C1-C2-C5-C6 -65°; C2-C5-C6-C7 -106°; C5-C6-C7-O8 174°; C6-C7-O8-H27 179°; C5-C6-C9-C10 -65° | 0.11 |
| 3 | C1-C2-C5-C6 -46°; C2-C5-C6-C7 -66°; C5-C6-C7-O8 -43°; C6-C7-O8-H27 -56°; C5-C6-C9-C10 57°; hydrogen bond O8-H···O11 1.88 Å | 0.19 |
| 4 | C1-C2-C5-C6 45°; C2-C5-C6-C7 -168°; C5-C6-C7-O8 -49°; C6-C7-O8-H27 -46°; C5-C6-C9-C10 53°; hydrogen bond O8-H···O11 1.89 Å | 0.39 |
| 5 | C1-C2-C5-C6 -67°; C2-C5-C6-C7 -93°; C5-C6-C7-O8 -61°; C6-C7-O8-H27 -74°; C5-C6-C9-C10 -71° | 1.21 |

**Cc1ccc([C@H]2CCC=C2[C@H]2CO2)cc1**

| conformer | shape | ΔE (kcal/mol) |
| --- | --- | --- |
| 1 | C4-C5-C6-C7 -80°; C9-C10-C11-C12 154° | 0.00 |
| 2 | C4-C5-C6-C7 114°; C9-C10-C11-C12 -70° | 1.00 |
| 3 | C4-C5-C6-C7 -72°; C9-C10-C11-C12 -71° | 1.19 |